Bond dissociation enthalpy by substituent, calculated (gas phase, 298.15 K, ±0.02 eV)

| substituent | molecule | product | bond dissociation enthalpy (eV) |
| --- | --- | --- | --- |
| isopropenyl | C=C(C)CC(O)(O)C(N)=O | [CH2]C(=C)C + NC(=O)[C](O)O | 2.871 |
| 4-chlorophenyl | NC(=O)C(O)(O)Cc1ccc(Cl)cc1 | NC(=O)[C](O)O + [CH2]c1ccc(Cl)cc1 | 2.912 |
| methylthio | CSCC(O)(O)C(N)=O | [CH2]SC + NC(=O)[C](O)O | 3.153 |
| methoxycarbonyl | COC(=O)CC(O)(O)C(N)=O | [CH2]C(=O)OC + NC(=O)[C](O)O | 3.320 |
| nitro | NC(=O)C(O)(O)C[N+](=O)[O-] | NC(=O)[C](O)O + [CH2][N+](=O)[O-] | 3.364 |
| isopropyl | CC(C)CC(O)(O)C(N)=O | [CH2]C(C)C + NC(=O)[C](O)O | 3.374 |
| H | CC(O)(O)C(N)=O | [CH3] + NC(=O)[C](O)O | 3.441 |
| hydroxymethyl | NC(=O)C(O)(O)CCO | NC(=O)[C](O)O + [CH2]CO | 3.483 |